# Computed reaction energies (isolated molecules, 298.15 K, ±3 kJ/mol)

reaction: reaction enthalpy (kJ/mol)
- O=S(=O)(OCC1CCC1)c1ccccc1 + [H][H] ⇌ CCCCCOS(=O)(=O)c1ccccc1: -140.6
- O=S(=O)(OCC1CCC1)c1ccccc1 + [H][H] ⇌ CCC(C)COS(=O)(=O)c1ccccc1: -147.9
- O=S(=O)(OCCF)c1ccccc1 + O ⇌ O=S(=O)(O)c1ccccc1 + OCCF: 13.7
- O=S(=O)(OCCF)c1ccccc1 + C ⇌ CCF + COS(=O)(=O)c1ccccc1: 13.5
- O=S(=O)(OCCl)c1ccccc1 + ClCl ⇌ O=S(=O)(OCCl)c1cccc(Cl)c1 + Cl: -117.8
- O=S(=O)(OCCl)c1ccccc1 + ClCl ⇌ O=S(=O)(OC(Cl)Cl)c1ccccc1 + Cl: -102.9
- O=S(=O)(OCO)c1ccccc1 + O ⇌ O=S(=O)(O)c1ccccc1 + OCO: 16.5
- O=S(=O)(OCO)c1ccccc1 ⇌ O=COS(=O)(=O)c1ccccc1 + [H][H]: 59.7
- O=S(=O)(OCOc1ccccc1)c1ccccc1 + ClCl ⇌ O=S(=O)(OCOc1ccccc1Cl)c1ccccc1 + Cl: -100.8
- O=S(=O)(OCOc1ccccc1)c1ccccc1 + ClCl ⇌ O=S(=O)(OC(Cl)Oc1ccccc1)c1ccccc1 + Cl: -113.6
- O=S(=O)(OCc1ccncc1)c1ccccc1 + O ⇌ O=S(=O)(O)c1ccccc1 + OCc1ccncc1: 25.5
- O=S(=O)(OCc1ccncc1)c1ccccc1 + O[N+](=O)[O-] ⇌ O=[N+]([O-])c1cccc(S(=O)(=O)OCc2ccncc2)c1 + O: -118.2
- Brc1cccnc1 + O[N+](=O)[O-] ⇌ O=[N+]([O-])c1cncc(Br)c1 + O: -112.0
- Brc1cccnc1 + ClCl ⇌ Clc1ccc(Br)cn1 + Cl: -125.4
- Brc1cccnc1Br + O[N+](=O)[O-] ⇌ O=[N+]([O-])c1ccc(Br)c(Br)n1 + O: -110.4
- Brc1cccnc1Br + Cl ⇌ Clc1cccnc1Br + Br: 4.2